# Enthalpies of isomers (calculated, isolated molecules, 298.15 K, machine-learned potential, ±3 kJ/mol)

## C12H15N

isomer	ΔH relative to the lowest isomer listed (kJ/mol)
C(/Cc1ccccc1)=N\CC1CC1	58.1
C(=N\Cc1ccccc1)/C1CCC1	54.6
C(=N\CC1CCC1)/c1ccccc1	38.6
C=CCC/N=C/c1ccc(C)cc1	11.9
C=C(C)/C=N/Cc1ccc(C)cc1	0.0

## C11H16NO2P

isomer	ΔH relative to the lowest isomer listed (kJ/mol)
CC(C)(C)[P@@H]Cc1ccc([N+](=O)[O-])cc1	337.1
CP(C)CCCc1ccc([N+](=O)[O-])cc1	318.5
CP(C)COC(=N)COc1ccccc1	157.9
CP(C)CC(=N)OCOc1ccccc1	128.9
CP(C)CN(C=O)COc1ccccc1	108.8
CP(C)[C@@H](O)CC(=O)Cc1ccncc1	107.4
CP(C)CC(=O)C[C@@H](O)c1ccncc1	90.9
CP(C)CNC(=O)COc1ccccc1	75.2
Cc1ccc(N[C@@H](C(=O)O)P(C)C)cc1	22.3
CP(C)C[C@@H](C(=O)O)c1ccc(N)cc1	0.0

## C11H11NO2

isomer	ΔH relative to the lowest isomer listed (kJ/mol)
c1coc(-c2cc(C3CCC3)on2)c1	193.2
COc1cc(Cc2ccccc2)on1	101.4
O=CCC(=O)/N=C/Cc1ccccc1	0.0